# Reaction energies (calculated, gas phase, 298.15 K, machine-learned potential, ±0.7 kcal/mol)

reaction: type | heat of reaction (kcal/mol)
- CC(=O)Nc1coc(C#N)n1 + methane, C -> hydrogen cyanide, C#N + CC(=O)Nc1coc(C)n1: exchange of groups with methane | -1.9
- CC(=O)Nc1coc(C#N)n1 + chlorine, ClCl -> N#Cc1nc(NC(=O)CCl)co1 + hydrogen chloride, Cl: chlorination of a saturated carbon | -25.8
- CC(=O)Nc1coc(C#N)n1 + water, O -> CC(=O)Nc1coc(C(N)=O)n1: addition of water to the C≡N bond | -24.0
- CC(=O)Nc1coc(C#N)n1 + water, O -> acetic acid, CC(=O)O + N#Cc1nc(N)co1: hydrolysis of the C(=O)-N bond | 4.2
- CC(=O)Nc1coc(C#N)n1 + nitric acid, O[N+](=O)[O-] -> CC(=O)Nc1nc(C#N)oc1[N+](=O)[O-] + water, O: nitration of the aromatic ring with nitric acid | -17.5
- CC(=O)Nc1coc(C#N)n1 + chlorine, ClCl -> CC(=O)Nc1nc(C#N)oc1Cl + hydrogen chloride, Cl: chlorination of the aromatic ring | -19.8